Calculated acidities (isolated molecules, 298.15 K, ±0.03 eV)

C=CS(=O)(=O)CCC(C)(C)C

ion formed: atom | deprotonation enthalpy (eV)
- C=CS(=O)(=O)[CH-]CC(C)(C)C: C | 15.687

CC(=O)Nc1ccc2nc(NC(C)=O)[nH]c2c1

- CC(=O)Nc1ccc2nc(NC(C)=O)[n-]c2c1: N | 14.318
- CC(=O)[N-]c1nc2ccc(NC(C)=O)cc2[nH]1: N | 14.567
- CC(=O)[N-]c1ccc2nc(NC(C)=O)[nH]c2c1: N | 15.111
- [CH2-]C(=O)Nc1nc2ccc(NC(C)=O)cc2[nH]1: C | 15.313
- [CH2-]C(=O)Nc1ccc2nc(NC(C)=O)[nH]c2c1: C | 15.959

CC(=O)OC1CC(C(F)(F)F)OC1=O

- CC(=O)O[C-]1CC(C(F)(F)F)OC1=O: C | 15.256
- [CH2-]C(=O)OC1CC(C(F)(F)F)OC1=O: C | 15.353

O=[N+]([O-])c1ccc([N+](=O)[O-])c(CO)c1Cl

- O=[N+]([O-])c1ccc([N+](=O)[O-])c(C[O-])c1Cl: O | 15.318

OC1CCCCCC1C(F)(F)F

- [O-]C1CCCCCC1C(F)(F)F: O | 15.809